## Computed electron affinities of radicals (isolated molecules, 298.15 K, ±2 kJ/mol)

radical: anion | electron affinity (kJ/mol)
O=C(C=C[S])OCC1CO1: O=C(C=C[S-])OCC1CO1 | 293.4